Relaxed molecules: calculated positions (Å); atoms in no particular order

atom,x (Å),y (Å),z (Å)
H1,-0.772,-2.640,2.412
H2,0.911,-2.129,2.124
H3,-0.273,2.957,-0.028
N4,0.335,1.021,-0.484
O5,-0.530,-0.747,1.592
H6,1.732,2.372,-1.231
C7,-0.079,-1.793,2.432
C8,-0.718,2.000,-0.294
H9,2.055,0.672,-1.595
H10,0.484,-2.153,-1.110
C11,1.275,1.425,-1.512
H12,-0.034,-1.392,3.440
H13,0.795,1.551,-2.496
C14,-0.639,-1.158,0.287
H15,-1.364,1.679,0.521
H16,-0.777,-0.314,-1.733
C17,-0.222,-0.249,-0.791
H18,-1.463,-1.844,0.102
N19,0.609,-1.406,-0.438
H20,-1.330,2.146,-1.197

Bonds of each atom but hydrogen, with their lengths:
N4: C8 1.450, C11 1.450, C17 1.420
O5: C7 1.415, C14 1.373
C7: H1 1.095, H2 1.090, O5 1.415, H12 1.086
C8: H3 1.088, N4 1.450, H15 1.088, H20 1.101
C11: N4 1.450, H6 1.088, H9 1.087, H13 1.102
C14: O5 1.373, C17 1.470, H18 1.088, N19 1.464
C17: N4 1.420, C14 1.470, H16 1.095, N19 1.468
N19: H10 1.013, C14 1.464, C17 1.468

SMILES: CO[C@@H]1N[C@@H]1N(C)C

Atoms in the order of the SMILES: C7, O5, C14, N19, C17, N4, C8, C11


atom,x (Å),y (Å),z (Å)
C1,1.306,0.266,3.100
H2,-0.539,-0.990,1.777
F3,0.730,-0.836,-2.689
F4,0.957,1.229,-3.258
F5,-2.705,-0.304,-0.839
C6,0.209,0.393,-2.565
C7,1.022,0.484,1.808
H8,0.746,-0.454,3.682
H9,2.095,0.806,3.600
H10,-1.321,-1.580,-1.526
F11,-1.011,0.374,-3.101
C12,-0.040,-0.252,1.155
H13,-1.803,-1.789,0.169
O14,0.648,1.856,-0.757
C15,-0.458,-0.166,-0.128
C16,0.157,0.800,-1.070
H17,1.572,1.220,1.243
C18,-1.562,-1.060,-0.602

Bonds of each atom but hydrogen, with their lengths:
C1: C7 1.341, H8 1.082, H9 1.079
F3: C6 1.341
F4: C6 1.319
F5: C18 1.391
C6: F3 1.341, F4 1.319, F11 1.333, C16 1.550
C7: C1 1.341, C12 1.448, H17 1.079
F11: C6 1.333
C12: H2 1.087, C7 1.448, C15 1.352
O14: C16 1.206
C15: C12 1.352, C16 1.483, C18 1.498
C16: C6 1.550, O14 1.206, C15 1.483
C18: F5 1.391, H10 1.087, H13 1.088, C15 1.498

Double bonds: C1=C7, C12=C15, O14=C16

SMILES: C=C/C=C(/CF)C(=O)C(F)(F)F

Atoms in the order of the SMILES: C1, C7, C12, C15, C18, F5, C16, O14, C6, F3, F4, F11


atom,x (Å),y (Å),z (Å)
C1,0.689,-0.227,0.733
H2,1.127,-0.511,-1.722
C3,-2.260,1.854,0.047
O4,-0.369,0.611,-1.262
O5,-1.257,1.090,0.735
H6,-1.795,2.642,-0.537
O7,1.789,-1.057,-1.269
H8,1.501,0.463,0.961
H9,2.705,-2.588,0.116
F10,0.205,-2.277,-0.273
H11,0.272,-0.589,1.666
H12,-2.889,2.267,0.824
H13,-2.832,1.207,-0.612
O14,2.208,-2.010,0.702
C15,1.259,-1.392,-0.055
C16,-0.356,0.515,-0.056

Bonds of each atom but hydrogen, with their lengths:
C1: H8 1.090, H11 1.084, C15 1.518, C16 1.505
C3: O5 1.436, H6 1.085, H12 1.082, H13 1.086
O4: C16 1.210
O5: C3 1.436, C16 1.330
O7: H2 0.970, C15 1.366
F10: C15 1.393
O14: H9 0.962, C15 1.362
C15: C1 1.518, O7 1.366, F10 1.393, O14 1.362
C16: C1 1.505, O4 1.210, O5 1.330

Double bond: O4=C16

SMILES: COC(=O)CC(O)(O)F

Atoms in the order of the SMILES: C3, O5, C16, O4, C1, C15, O7, O14, F10


atom,x (Å),y (Å),z (Å)
H1,1.202,2.118,0.385
H2,-1.397,-2.029,-0.290
C3,0.053,0.565,1.324
C4,0.500,0.668,-1.037
C5,-0.819,-1.129,-0.138
C6,0.638,1.205,0.238
H7,-1.130,-1.084,1.993
C8,-0.224,-0.503,-1.235
S9,-0.440,-1.148,-2.877
H10,0.957,1.161,-1.883
H11,0.681,1.842,2.590
C12,-0.677,-0.605,1.138
H13,0.499,-2.100,-2.806
O14,0.156,1.040,2.597

Bonds of each atom but hydrogen, with their lengths:
C3: C6 1.390, C12 1.392, O14 1.363
C4: C6 1.390, C8 1.391, H10 1.081
C5: H2 1.080, C8 1.396, C12 1.387
C6: H1 1.083, C3 1.390, C4 1.390
C8: C4 1.391, C5 1.396, S9 1.777
S9: C8 1.777, H13 1.339
C12: C3 1.392, C5 1.387, H7 1.080
O14: C3 1.363, H11 0.959

Aromatic bonds: C3:C6, C3:C12, C4:C6, C4:C8, C5:C8, C5:C12

SMILES: Oc1ccc(S)cc1

Atoms in the order of the SMILES: O14, C3, C12, C5, C8, S9, C4, C6